Geometry and vibrations of CC(=[N+]=[N-])C(F)(F)F, C3H3F3N2 (computed, isolated molecules, Å, at the energy minimum):

Harmonic vibrations (cm^-1): 28, 60, 135, 161, 229, 397, 410, 476, 518, 570, 587, 651, 768, 986, 1063, 1131, 1155, 1206, 1366, 1420, 1432, 1485, 1523, 2146, 3046, 3114, 3145
Zero-point energy: 41.7 kcal/mol
Entropy at 298.15 K (vibrations below 60 cm^-1 counted as 60): 376.5 J/(mol K)
Rotational constants (GHz): 2.980, 1.782, 1.392

11
C3H3F3N2
C 0.780 0.526 1.045
C -0.271 0.128 0.056
N -1.472 0.615 0.119
N -2.518 1.054 0.194
C 0.006 -0.816 -1.051
F 0.417 -2.011 -0.597
F 0.993 -0.373 -1.848
F -1.069 -1.019 -1.813
H 1.627 0.992 0.542
H 1.140 -0.338 1.600
H 0.369 1.241 1.753